Calculated tautomeric equilibria (gas phase, 298.15 K, ±0.6 kcal/mol)

tautomer A: tautomer B; ΔH (A to B) (kcal/mol); ΔG (A to B) (kcal/mol)
- C=C(O)NCC=Cc1ccccc1: CC(=O)NCC=Cc1ccccc1; -24.4; -25.1
- CC(O)=NCC=Cc1ccccc1: CC(=O)NCC=Cc1ccccc1; -13.0; -13.5
- CSC=C(O)N(C)C=C(C)O: CSCC(=O)N(C)CC(C)=O; -25.2; -25.4
- C=C(O)CN(C)C(=O)CSC: CSCC(=O)N(C)CC(C)=O; -10.5; -11.0
- CSC=C(O)N(C)CC(C)=O: CSCC(=O)N(C)CC(C)=O; -19.2; -19.0
- CSCC(=O)N(C)C=C(C)O: CSCC(=O)N(C)CC(C)=O; -9.7; -10.2
- CC#CCC(=C(O)O)c1ccc(C(F)(F)F)cc1: CC#CCC(C(=O)O)c1ccc(C(F)(F)F)cc1; -21.3; -21.8
- CC(=O)N=C1C=Cc2cc(=C(N)O)oc2=C1: CC(=O)Nc1ccc2cc(C(N)=O)oc2c1; -47.2; -47.3
- CC(=O)N=C1C=Cc2cc(C(N)=O)oc2C1: CC(=O)Nc1ccc2cc(C(N)=O)oc2c1; -28.1; -27.6
- CC(O)=Nc1ccc2cc(C(N)=O)oc2c1: CC(=O)Nc1ccc2cc(C(N)=O)oc2c1; -10.3; -10.8
- C=C(O)Nc1ccc2cc(C(=N)O)oc2c1: CC(=O)Nc1ccc2cc(C(N)=O)oc2c1; -36.2; -37.3